Computed geometry (isolated molecules, Å, at the energy minimum)

O=C(CC1CC1)Nc1cccc(Cl)c1, C11H12ClNO:

Rotational constants (GHz): 1.056, 0.298, 0.235

26
C11H12ClNO
C 0.4386 -2.3528 1.2037
C -0.7176 2.4425 -1.5986
C 0.1617 2.9676 -2.6987
C 0.0940 -3.0788 2.3386
C -0.7242 -2.5482 3.3272
H -0.9906 -3.1154 4.2056
C 0.9570 -0.5405 -1.1688
C -0.0550 -1.0560 1.0541
N 0.2213 -0.2436 -0.0545
H 0.2404 0.2840 -2.9724
H 0.4731 -4.0846 2.4506
Cl -2.2185 -0.5531 4.3704
H 1.4087 2.3405 -1.0020
O 1.5313 -1.5962 -1.3497
H 1.0721 -2.7735 0.4427
H -0.0414 2.6301 -3.7040
H 0.5096 3.9855 -2.6206
C 0.9814 0.5613 -2.2172
H -0.9606 3.1126 -0.7875
C -0.8765 -0.5051 2.0415
H -1.5040 1.7550 -1.8765
H -0.2011 0.6698 -0.0485
C -1.1981 -1.2545 3.1593
H -1.2655 0.4991 1.9386
H 1.9557 0.4946 -2.6992
C 0.7081 1.9599 -1.7339

c1ccc2c3c([nH]c2c1)CNCC3, C11H12N2:

Rotational constants (GHz): 2.105, 0.561, 0.451

25
C11H12N2
C 0.2083 0.8881 -1.4336
N 0.1275 0.3918 3.1735
H 0.4513 0.3244 -4.7365
C 0.0470 -0.4366 -0.9673
C -0.0642 -0.3644 0.4620
C 0.3549 1.1874 -2.7859
C 0.1768 -1.1956 -3.2384
H -1.0449 -2.1333 1.1707
C 0.0304 -1.4870 -1.8926
H -1.7140 -0.4417 2.7441
H 0.6450 -2.0173 1.6258
H -0.0909 -2.5096 -1.5613
C 0.3374 0.1282 -3.6797
H 0.1700 -1.9963 -3.9644
H 0.4807 2.2051 -3.1296
N 0.1937 1.7195 -0.3350
C -0.2693 -1.4318 1.4874
H -0.9691 1.9774 2.3834
H 1.1019 0.1166 3.2076
H 0.3258 2.7123 -0.3559
C -0.6764 -0.7766 2.8121
H 0.7715 2.2086 2.3819
C -0.0150 1.4734 2.2015
C 0.0408 0.9531 0.8019
H -0.6191 -1.4959 3.6282

COC(=O)CNS(=O)(=O)c1cccc(S)c1, C9H11NO4S2:

Rotational constants (GHz): 0.513, 0.387, 0.281

27
C9H11NO4S2
C 1.8445 1.1749 -0.6029
C 2.0925 0.0470 1.5201
C 2.6067 0.4154 0.2747
C -1.3623 -1.0645 -0.8460
H 0.8648 -1.7580 -2.0348
S -1.6279 1.5577 1.3802
O -2.0237 2.6517 0.5565
H 0.3811 0.1662 2.8315
O -0.8276 -1.7663 -0.0268
H -3.4144 -0.5374 -0.8116
C 0.0486 1.1807 0.9743
H -2.3591 0.8284 -1.1139
C -2.4675 -0.0786 -0.5245
H 4.1419 -0.9470 1.9852
O -1.0912 -1.0808 -2.1518
C -0.0677 -2.0126 -2.5320
O -1.7518 1.5804 2.7984
H 2.2625 1.4686 -1.5553
H -2.3382 -0.5336 1.4911
H 0.0274 -1.9165 -3.6067
C 0.8016 0.4334 1.8715
H -0.3580 -3.0226 -2.2571
C 0.5542 1.5670 -0.2620
H 3.6080 0.1166 -0.0043
H -0.0451 2.1733 -0.9248
S 3.0054 -0.9041 2.6866
N -2.5047 0.2607 0.8843